# Geometry, computed (gas phase, Å, at the energy minimum)

38
C14H18ClN3O2
C 2.07 0.93 -3.39
H -1.74 -3.73 0.68
O -1.35 -3.14 0.03
C 0.94 0.48 -4.29
H -0.44 -0.63 1.84
H 2.12 2.31 -0.93
N -0.25 0.94 -3.56
Cl 3.96 0.87 -0.82
H -4.43 -1.87 1.99
C 1.55 0.53 -2.01
N -3.17 -0.91 3.44
H -0.17 1.83 -1.66
H 0.57 1.05 0.53
H -1.07 0.41 -3.80
C -1.91 -0.52 3.36
H 3.17 1.26 1.55
C -1.20 0.15 4.44
H 0.61 0.66 3.44
H 0.47 1.16 5.20
C -0.78 -0.14 -1.41
C -1.41 -0.97 -0.80
N -1.38 -0.81 2.15
C 1.63 0.78 0.50
H -3.11 -2.14 -0.42
C -3.46 -1.47 2.22
H 3.02 0.46 -3.62
C 2.20 1.23 -0.83
H 0.97 -0.61 -4.42
C 0.02 0.67 4.35
H 2.20 2.01 -3.45
H 0.97 0.94 -5.28
H 1.66 -0.55 -1.89
O 2.22 1.42 1.61
C -2.36 -1.42 1.40
H -1.77 0.21 5.36
C 0.03 0.85 -2.12
H 1.71 -0.31 0.57
C -2.13 -1.95 0.02

Structure: C=Cc1ncc([C@H](O)C#C[C@@H]2NCC[C@H]2[C@H](Cl)CO)[nH]1

33
C10H19FN2O
H 0.33 -0.65 2.83
H 2.34 2.02 0.84
C 2.83 1.10 0.51
O -2.46 -1.69 0.28
C 0.60 0.21 0.90
H -3.41 -2.97 -0.94
N 0.63 0.97 -1.44
C 1.98 0.54 -1.84
C -1.61 -0.29 1.96
F 0.04 -1.22 -0.92
N 2.02 -0.06 0.88
C -2.30 -0.32 0.60
C -0.14 -0.71 1.85
H 0.42 1.25 1.22
H 0.05 1.05 -2.26
C -0.03 0.13 -0.50
C -1.50 0.48 -0.43
H -2.49 -1.73 -1.79
H -4.04 -1.31 -1.01
H -1.94 0.37 -1.43
H -3.29 0.14 0.68
H -2.15 -0.95 2.63
C 3.08 1.19 -1.00
H 4.02 0.68 -1.25
H 3.19 2.24 -1.28
H 3.79 1.04 1.03
H 2.07 -0.54 -1.78
H 2.30 -0.39 1.79
H 2.12 0.83 -2.88
H -1.67 0.72 2.36
H -0.07 -1.74 1.50
H -1.58 1.54 -0.17
C -3.13 -1.93 -0.93

Structure: CO[C@H]1CC[C@H]2NCCCN[C@]2(F)C1

33
C10H19FN2O
H 1.18 2.31 -0.50
H 2.38 4.37 2.07
H -0.61 -3.45 -0.12
H -2.65 0.63 0.17
N 0.02 -1.92 -1.35
H 1.92 0.25 1.61
H 2.41 4.05 0.32
H -2.79 -2.13 -1.80
C -2.55 -1.42 0.20
H -0.22 -1.46 -2.22
H -0.51 0.96 1.63
C 2.40 3.59 1.31
H 0.13 -1.41 0.65
C 0.24 -0.92 -0.32
H -3.00 -3.37 -0.56
H -3.61 -1.31 0.44
F -0.57 0.83 -1.66
O 1.24 2.81 1.50
C 1.67 -0.40 -0.44
C -0.38 1.35 0.62
H 1.81 -0.00 -1.45
H 3.31 3.00 1.43
N -2.11 -0.11 -0.26
H -2.06 -1.73 1.13
H 3.04 0.99 0.47
H -0.91 -3.71 -1.82
C 1.05 1.84 0.48
H 2.34 -1.26 -0.35
C 2.01 0.66 0.60
H -1.07 2.18 0.49
C -0.95 -2.96 -1.04
C -2.39 -2.50 -0.85
C -0.75 0.25 -0.37

Structure: CO[C@H]1CC[C@@H]2NCCCN[C@@]2(F)C1

27
C8H10N6O2S
C 0.81 0.10 0.08
C 0.95 0.15 -2.32
N 1.42 0.57 -1.04
H -1.16 2.11 -1.29
H 0.39 -0.79 -2.25
N -0.33 -0.55 -0.04
H 2.67 1.96 -0.10
H -3.46 -2.65 2.13
N 1.48 0.38 1.26
H 2.68 1.98 -1.87
O 0.54 2.59 -3.15
N -2.03 -1.68 1.05
H 3.53 0.69 -0.97
C -0.86 -1.01 1.11
H -0.22 -1.06 4.46
C 2.65 1.34 -0.99
C -1.92 -1.93 3.46
C -2.52 -2.11 2.19
H -1.85 0.67 -1.82
H -2.40 -2.33 4.34
S -0.15 1.34 -3.10
H 1.78 0.03 -3.02
O -0.63 0.70 -4.28
N 0.97 -0.05 2.37
C -0.74 -1.24 3.54
C -0.19 -0.76 2.33
N -1.40 1.55 -2.09

Structure: CN(CS(N)(=O)=O)c1nnc2cccnc2n1

25
C8H5BrF2N4O3S2
F 1.08 2.03 0.87
H 1.22 1.90 -1.69
C -0.41 0.51 -2.04
H -2.41 -0.76 0.40
C 0.53 -1.61 2.67
O -0.35 0.40 -3.39
C 0.27 1.28 0.11
C -1.42 -0.21 -1.41
C 0.44 1.29 -1.26
Br 0.36 2.97 -4.23
N 1.66 -1.02 2.41
O -0.82 -0.26 4.42
N -0.85 0.64 2.15
C -1.60 -0.19 -0.04
S -0.94 -0.69 3.08
F -2.25 -0.94 -2.16
H -0.23 1.33 2.58
O -2.01 -1.50 2.62
C -0.73 0.56 0.74
S 0.63 -3.29 2.57
H 1.63 0.93 -3.58
C 0.66 1.05 -4.07
N 2.25 -3.16 2.19
H 0.67 0.67 -5.08
N 2.63 -1.93 2.14

Structure: O=S(=O)(Nc1cc(F)c(OCBr)cc1F)c1nnns1

23
C10H10ClNO
H 3.44 -0.75 -1.31
C 0.96 -0.82 -0.15
C -1.12 -2.02 -0.99
C -1.19 0.21 0.18
H -1.80 -1.66 -1.77
C 1.54 0.28 0.49
H 1.45 -2.93 -0.52
C 3.03 -1.74 -1.16
C -1.32 2.52 1.37
C -0.62 1.32 0.80
C -0.44 -0.87 -0.31
H -2.82 2.50 -0.05
H -2.86 3.79 1.10
Cl -2.92 0.08 0.02
H -0.40 -2.68 -1.46
C 0.77 1.32 0.96
H 3.64 -2.58 -1.46
O -0.90 3.05 2.38
C 1.82 -1.92 -0.63
N -2.36 3.04 0.67
H 2.61 0.28 0.65
H -1.72 -2.59 -0.29
H 1.21 2.15 1.48

Structure: C=Cc1ccc(C(N)=O)c(Cl)c1C